# Computed reaction enthalpies from bond strengths (gas phase, 298.15 K, bond dissociation enthalpies in kJ/mol, machine-learned potential, ±1.8 kJ/mol)

BCC#N + Cl -> BCCl + C#N; broken C-C in BCC#N 472.9, Cl-H in Cl 431.1; formed C-Cl in BCCl 317.5, C-H in C#N 528.3; ΔH 904.0 - 845.8 = 58.2 kJ/mol

BCC(C)(C)C + Cl -> BCCl + CC(C)C; broken C-C in BCC(C)(C)C 325.1, Cl-H in Cl 431.1; formed C-Cl in BCCl 317.5, C-H in CC(C)C 404.9; ΔH 756.2 - 722.4 = 33.8 kJ/mol